## Computed geometry (gas phase, Å, at the energy minimum)

27
C7H14NO4P
H 1.271 -2.415 1.736
H -0.673 3.476 -1.511
P 0.807 3.046 0.356
C 0.972 -3.319 1.205
C -1.188 -1.905 -1.524
O -1.032 1.534 -1.058
O 0.441 0.096 -2.002
H 2.097 0.992 0.181
O -1.399 -3.328 0.846
H 0.778 -4.103 1.930
H -0.945 -1.914 -2.582
H 0.535 0.675 0.974
C -0.610 0.341 -1.459
H 1.786 -3.613 0.546
H 1.841 1.475 1.861
H -1.178 4.157 1.202
C -0.635 3.253 1.472
H 0.630 2.367 -1.981
N -0.099 -2.411 -0.770
H -1.310 2.399 1.427
H 0.819 -2.086 -1.015
C 1.364 1.379 0.887
C -0.294 -3.037 0.438
O -1.545 -0.556 -1.152
H -0.274 3.371 2.493
H -2.074 -2.487 -1.302
C -0.085 2.614 -1.200
SMILES: CC(=O)NCOC(=O)OCP(C)C